## Calculated vibrations of CC(C)(C)C/C=C\CN=[N+]=[N-], C8H15N3 (gas phase, harmonic)

Vibrational wavenumbers, cm⁻¹: 19, 35, 62, 77, 144, 196, 233, 257, 281, 284, 311, 351, 361, 396, 416, 444, 534, 556, 577, 674, 738, 802, 897, 911, 929, 950, 953, 961, 974, 1013, 1014, 1046, 1059, 1112, 1194, 1238, 1245, 1273, 1282, 1293, 1324, 1344, 1364, 1402, 1403, 1428, 1442, 1484, 1487, 1493, 1494, 1510, 1513, 1518, 1525, 1705, 2169, 3022, 3023, 3025, 3029, 3065, 3078, 3096, 3099, 3101, 3104, 3106, 3110, 3131, 3148, 3171
Zero-point energy: 592.2 kJ/mol
Entropy at 298.15 K (vibrations below 60 cm^-1 counted as 60): 464.0 J/(mol K)
Rotational constants (GHz): 2.020, 0.547, 0.517